Calculated positions (Å) and forces (eV/Å, ±0.009), a distorted molecule. Atoms in the order of the SMILES, hydrogens last

**CC(=O)[C@@H]1C(=O)NC(=O)[C@@H]1[S@@](C)=O**

Energy above the relaxed shape: 1.50 eV

| atom | x (Å) | y (Å) | z (Å) | Fx (eV/Å) | Fy (eV/Å) | Fz (eV/Å) |
| --- | --- | --- | --- | --- | --- | --- |
| C1 | -2.39 | 1.63 | -0.81 | -0.03 | -0.01 | 0.00 |
| C2 | -1.64 | 0.46 | -0.27 | 0.08 | 0.04 | -0.01 |
| O3 | -2.03 | -0.25 | 0.64 | -0.01 | -0.02 | -0.02 |
| C4 | -0.30 | 0.12 | -0.95 | -0.26 | 1.17 | -0.15 |
| C5 | -0.57 | -1.17 | -1.72 | -0.98 | 4.72 | -0.84 |
| O6 | -1.21 | -1.30 | -2.73 | 0.07 | -0.73 | 0.03 |
| N7 | 0.04 | -2.01 | -0.96 | -1.78 | -13.34 | -3.43 |
| C8 | 0.77 | -1.79 | 0.07 | 1.97 | 3.50 | 2.97 |
| O9 | 1.34 | -2.51 | 0.86 | -0.19 | -0.66 | -0.31 |
| C10 | 0.80 | -0.27 | 0.03 | 0.49 | 0.92 | 0.73 |
| S11 | 0.60 | 0.52 | 1.67 | 0.02 | 0.04 | -0.11 |
| C12 | 2.32 | 0.34 | 2.15 | -0.01 | 0.03 | 0.00 |
| O13 | 0.38 | 1.94 | 1.33 | -0.02 | 0.06 | 0.05 |
| H14 | -3.35 | 1.73 | -0.32 | 0.02 | 0.00 | -0.01 |
| H15 | -2.51 | 1.52 | -1.88 | 0.00 | 0.01 | 0.01 |
| H16 | -1.79 | 2.53 | -0.63 | 0.01 | 0.00 | 0.00 |
| H17 | -0.01 | 0.91 | -1.63 | 0.01 | 0.07 | 0.07 |
| H18 | -0.12 | -3.17 | -1.24 | 0.61 | 4.20 | 0.99 |
| H19 | 1.77 | 0.05 | -0.34 | 0.00 | 0.05 | 0.01 |
| H20 | 2.42 | 0.76 | 3.15 | 0.01 | -0.01 | -0.01 |
| H21 | 2.56 | -0.73 | 2.16 | 0.01 | -0.02 | 0.01 |
| H22 | 2.94 | 0.89 | 1.45 | 0.00 | -0.01 | 0.00 |